# Calculated bond dissociation enthalpy by substituent (gas phase, 298.15 K, ±0.5 kcal/mol)

substituent: molecule; product; bond dissociation enthalpy (kcal/mol)
- amino: CS(=O)(=O)C1=CC1N; CS(=O)(=O)C1=C[C]1N + [H]; 81.5
- isopropyl: CC(C)C1C=C1S(C)(=O)=O; CC(C)[C]1C=C1S(C)(=O)=O + [H]; 88.8
- phenyl: CS(=O)(=O)C1=CC1c1ccccc1; CS(=O)(=O)C1=C[C]1c1ccccc1 + [H]; 87.1
- H: CS(=O)(=O)C1=CC1; CS(=O)(=O)C1=C[CH]1 + [H]; 93.1
- ethynyl: C#CC1C=C1S(C)(=O)=O; C#C[C]1C=C1S(C)(=O)=O + [H]; 90.9